Heats of reaction, computed (gas phase, 298.15 K, ±2 kJ/mol)

reaction: type; heat of reaction (kJ/mol); ΔG (kJ/mol); log10 K
- FC(F)(F)C=CCCl + hydrogen chloride (Cl) = FC(F)(F)CC(Cl)CCl: addition of hydrogen chloride to the C=C bond; -67.7; -20.9; 3.7
- FC(F)(F)C=CCCl + hydrogen ([H][H]) = FC(F)(F)CCCCl: hydrogenation of the C=C bond; -139.5; -102.4; 17.9
- FC(F)(F)C=CCCl + water (O) = OC(CCl)CC(F)(F)F: addition of water to the C=C bond; -58.8; -9.8; 1.7
- FC(F)(F)C=CCCl + water (O) = OC(CCCl)C(F)(F)F: addition of water to the C=C bond; -54.6; -6.1; 1.1
- FC(F)(F)C=CCCl + 1,3-butadiene (C=CC=C) = FC(F)(F)C1CC=CCC1CCl: Diels-Alder reaction with 1,3-butadiene; -176.9; -111.8; 19.6
- FC(F)(F)C=CCCl + hydrogen bromide (Br) = FC(F)(F)C(Br)CCCl: addition of hydrogen bromide to the C=C bond; -69.7; -22.3; 3.9
- FC(F)(F)C=CCCl + hydrogen chloride (Cl) = FC(F)(F)C(Cl)CCCl: addition of hydrogen chloride to the C=C bond; -55.5; -10.4; 1.8
- FC(F)(F)C=CCCl + bromine (BrBr) = FC(F)(F)C(Br)C(Br)CCl: addition of bromine to the C=C bond; -91.4; -41.2; 7.2